Computed enthalpies of isomers of C5H9NO2 (gas phase, 298.15 K, ±0.8 kJ/mol):

| isomer | enthalpy above the lowest of these (kJ/mol) |
| --- | --- |
| CC/C=N\C(=O)CO | 7.6 |
| CC/C=N/C(=O)CO | 0.0 |